Enthalpies of isomers (computed, isolated molecules, 298.15 K)

C11H14OS (±0.2 kcal/mol):

isomer: ΔH relative to the lowest isomer listed (kcal/mol)
- C#CC[C@H](C=C)S/C=C/CC(C)=O: 1.9
- C#CC[C@H](C=C)S/C=C\CC(C)=O: 0.0

C13H13NO2S (±0.7 kcal/mol):

- CC(=O)CCOC(=S)Cc1ccc(C#N)cc1: 13.0
- Cc1ccc(-c2cccnc2S(C)(=O)=O)cc1: 11.3
- CS(=O)(=O)c1cccnc1Cc1ccccc1: 10.3
- CC(=O)O[C@H](Cc1ccncc1)c1cccs1: 0.0

C4H9BFNO (±0.4 kcal/mol):

- CC(=O)NCBCF: 36.7
- CC(=O)NBCCF: 0.0

C14H28O (±0.2 kcal/mol):

- CCO[C@H]1CCCCCC[C@@H]1C(C)(C)C: 4.3
- CCO[C@H]1CCCCCC[C@H]1C(C)(C)C: 0.0